**Enthalpies of homolysis (calculated, isolated molecules, 298.15 K, some bonds left out, from a machine-learned potential, ±2 kJ/mol)**

CN(C)CNC(=O)NC[N+](=O)[O-]:

bond: radicals formed; enthalpy of homolysis (kJ/mol)
C-N: methyl radical ([CH3]) + C[N]CNC(=O)NC[N+](=O)[O-]; 345
C-N: C[N]C + [CH2]NC(=O)NC[N+](=O)[O-]; 333
C-N: [CH2]N(C)C + [NH]C(=O)NC[N+](=O)[O-]; 379
C-N: CN(C)C[NH] + O=[C]NC[N+](=O)[O-]; 424
C-N: CN(C)CN[C]=O + [NH]C[N+](=O)[O-]; 406
C-N: CN(C)CNC([NH])=O + [CH2][N+](=O)[O-]; 400
C-H: [CH2]N(C)CNC(=O)NC[N+](=O)[O-] + hydrogen atom ([H]); 396
C-H: CN(C)[CH]NC(=O)NC[N+](=O)[O-] + hydrogen atom ([H]); 390
N-H: CN(C)C[N]C(=O)NC[N+](=O)[O-] + hydrogen atom ([H]); 450
N-H: CN(C)CNC(=O)[N]C[N+](=O)[O-] + hydrogen atom ([H]); 459
C-H: CN(C)CNC(=O)N[CH][N+](=O)[O-] + hydrogen atom ([H]); 366
C-N: [CH2]NC(=O)NCN(C)C + O=[N+][O-]; 242

CNC(=O)NCC(=O)OC:

C-N: methyl radical ([CH3]) + COC(=O)CNC([NH])=O; 376
C-N: C[NH] + COC(=O)CN[C]=O; 395
C-N: CN[C]=O + COC(=O)C[NH]; 394
C-N: CNC([NH])=O + [CH2]C(=O)OC; 363
C-C: [CH2]NC(=O)NC + CO[C]=O; 366
C-O: CNC(=O)NC[C]=O + methoxy radical (C[O]); 423
C-H: [CH2]NC(=O)NCC(=O)OC + hydrogen atom ([H]); 392
N-H: C[N]C(=O)NCC(=O)OC + hydrogen atom ([H]); 426
N-H: CNC(=O)[N]CC(=O)OC + hydrogen atom ([H]); 435
C-H: CNC(=O)N[CH]C(=O)OC + hydrogen atom ([H]); 347
C-H: [CH2]OC(=O)CNC(=O)NC + hydrogen atom ([H]); 418

CNC(=O)NCC(C)(C)C:

C-N: methyl radical ([CH3]) + CC(C)(C)CNC([NH])=O; 370
C-N: C[NH] + CC(C)(C)CN[C]=O; 389
C-N: CN[C]=O + CC(C)(C)C[NH]; 390
C-N: CNC([NH])=O + [CH2]C(C)(C)C; 382
C-C: [CH2]NC(=O)NC + tert-butyl radical (C[C](C)C); 339
C-C: CNC(=O)NC[C](C)C + methyl radical ([CH3]); 367
C-H: [CH2]NC(=O)NCC(C)(C)C + hydrogen atom ([H]); 391
N-H: C[N]C(=O)NCC(C)(C)C + hydrogen atom ([H]); 420
N-H: CNC(=O)[N]CC(C)(C)C + hydrogen atom ([H]); 422
C-H: CNC(=O)N[CH]C(C)(C)C + hydrogen atom ([H]); 393
C-H: [CH2]C(C)(C)CNC(=O)NC + hydrogen atom ([H]); 428

CNC(=O)NCC(C)=O:

C-N: methyl radical ([CH3]) + CC(=O)CNC([NH])=O; 376
C-N: C[NH] + CC(=O)CN[C]=O; 395
C-N: CN[C]=O + CC(=O)C[NH]; 397
C-N: CNC([NH])=O + [CH2]C(C)=O; 360
C-C: [CH2]NC(=O)NC + acetyl radical (C[C]=O); 329
C-C: CNC(=O)NC[C]=O + methyl radical ([CH3]); 362
C-H: [CH2]NC(=O)NCC(C)=O + hydrogen atom ([H]); 392
N-H: C[N]C(=O)NCC(C)=O + hydrogen atom ([H]); 426
N-H: CNC(=O)[N]CC(C)=O + hydrogen atom ([H]); 433
C-H: CNC(=O)N[CH]C(C)=O + hydrogen atom ([H]); 334
C-H: [CH2]C(=O)CNC(=O)NC + hydrogen atom ([H]); 403

CNC(=O)NCCN:

C-N: methyl radical ([CH3]) + [NH]C(=O)NCCN; 373
C-N: C[NH] + NCCN[C]=O; 391
C-N: CN[C]=O + [NH]CCN; 395
C-N: CNC([NH])=O + [CH2]CN; 386
C-C: [CH2]NC(=O)NC + [CH2]N; 326
C-N: [CH2]CNC(=O)NC + amino radical ([NH2]); 368
C-H: [CH2]NC(=O)NCCN + hydrogen atom ([H]); 392
N-H: C[N]C(=O)NCCN + hydrogen atom ([H]); 424
N-H: CNC(=O)[N]CCN + hydrogen atom ([H]); 428
C-H: CNC(=O)N[CH]CN + hydrogen atom ([H]); 389
C-H: CNC(=O)NC[CH]N + hydrogen atom ([H]); 392
N-H: CNC(=O)NCC[NH] + hydrogen atom ([H]); 416

CNC(=O)NCCO:

C-N: methyl radical ([CH3]) + [NH]C(=O)NCCO; 377
C-N: C[NH] + O=[C]NCCO; 396
C-N: CN[C]=O + [NH]CCO; 393
C-N: CNC([NH])=O + [CH2]CO; 387
C-C: [CH2]NC(=O)NC + [CH2]O; 345
C-O: [CH2]CNC(=O)NC + hydroxyl radical ([OH]); 405
C-H: [CH2]NC(=O)NCCO + hydrogen atom ([H]); 392
N-H: C[N]C(=O)NCCO + hydrogen atom ([H]); 424
N-H: CNC(=O)[N]CCO + hydrogen atom ([H]); 424
C-H: CNC(=O)N[CH]CO + hydrogen atom ([H]); 396
C-H: CNC(=O)NC[CH]O + hydrogen atom ([H]); 385
O-H: CNC(=O)NCC[O] + hydrogen atom ([H]); 441